# Conformers (computed, gas phase, atoms numbered as in the SMILES, hydrogens last, ±0.4 kJ/mol)

## O=C(NC1CCCCC1)N[C@H]1NCCC[C@@H]1CCCc1cc[nH]c1

conformer: shape | relative energy (kJ/mol)
1: O1-C2-N3-C4 11°; C2-N3-C4-C5 -158°; O1-C2-N10-C11 158°; C2-N10-C11-N12 73°; C15-C16-C17-C18 177°; N3 on C4 equatorial; N10 on C11 axial; C17 on C16 axial; hydrogen bond N3-H···N12 2.07 Å | 0.00
2: O1-C2-N3-C4 10°; C2-N3-C4-C5 -160°; O1-C2-N10-C11 12°; C2-N10-C11-N12 156°; C15-C16-C17-C18 156°; N3 on C4 equatorial; N10 on C11 axial; C17 on C16 axial | 12.90
3: O1-C2-N3-C4 12°; C2-N3-C4-C5 153°; O1-C2-N10-C11 10°; C2-N10-C11-N12 98°; C15-C16-C17-C18 -173° | 22.01
4: O1-C2-N3-C4 -10°; C2-N3-C4-C5 164°; O1-C2-N10-C11 -2°; C2-N10-C11-N12 -63°; C15-C16-C17-C18 170° | 25.37
5: O1-C2-N3-C4 8°; C2-N3-C4-C5 -74°; O1-C2-N10-C11 156°; C2-N10-C11-N12 78°; C15-C16-C17-C18 170°; hydrogen bond N3-H···N12 2.13 Å | 27.23

## O=C(NC1CCCCC1)O[C@H](c1cnno1)c1ncno1

1: O1-C2-N3-C4 5°; C2-N3-C4-C5 -155°; O1-C2-O10-C11 0°; C2-O10-C11-C12 -169°; O10-C11-C12-C13 -108°; N3 on C4 equatorial | 0.00
2: O1-C2-N3-C4 -8°; C2-N3-C4-C5 -75°; O1-C2-O10-C11 5°; C2-O10-C11-C12 -165°; O10-C11-C12-C13 117°; N3 on C4 equatorial | 0.14
3: O1-C2-N3-C4 5°; C2-N3-C4-C5 -156°; O1-C2-O10-C11 -3°; C2-O10-C11-C12 -80°; O10-C11-C12-C13 91°; N3 on C4 equatorial | 0.24
4: O1-C2-N3-C4 -166°; C2-N3-C4-C5 -162°; O1-C2-O10-C11 8°; C2-O10-C11-C12 -159°; O10-C11-C12-C13 116°; N3 on C4 equatorial | 3.59
5: O1-C2-N3-C4 5°; C2-N3-C4-C5 75°; O1-C2-O10-C11 -5°; C2-O10-C11-C12 -79°; O10-C11-C12-C13 91°; N3 on C4 axial | 3.87

## O=C(NC1CCCCC1)c1c2c(cc3ccncc13)CCCCC2

1: O1-C2-N3-C4 -5°; C2-N3-C4-C5 -84°; O1-C2-C10-C11 -71°; N3 on C4 equatorial | 0.00
2: O1-C2-N3-C4 3°; C2-N3-C4-C5 83°; O1-C2-C10-C11 -83°; N3 on C4 equatorial | 2.48
3: O1-C2-N3-C4 -3°; C2-N3-C4-C5 -96°; O1-C2-C10-C11 94°; N3 on C4 equatorial | 2.76
4: O1-C2-N3-C4 171°; C2-N3-C4-C5 -94°; O1-C2-C10-C11 -71°; N3 on C4 equatorial | 4.68
5: O1-C2-N3-C4 -1°; C2-N3-C4-C5 78°; O1-C2-C10-C11 -78° | 17.85